# Binding of pairs of molecules (computed, isolated molecules, best geometry found, against the relaxed molecules far apart, from a machine-learned potential, ±0.1 kcal/mol)

{"pair": "CC=C=O with c1ccsc1 (thiophene)", "binding_energy_kcal_per_mol": 3.7, "closest_contact": "H···C 2.83 Å"}
{"pair": "C/C(Br)=N/O with c1ccsc1 (thiophene)", "binding_energy_kcal_per_mol": 4.6, "closest_contact": "H···C 2.33 Å"}
{"pair": "O[C@@H](Cl)CCl with Cc1ccccc1 (toluene)", "binding_energy_kcal_per_mol": 5.4, "closest_contact": "H···C 2.69 Å"}
{"pair": "CC(=S)CN with CN(C)C (trimethylamine)", "binding_energy_kcal_per_mol": 6.7, "closest_contact": "H···N 2.16 Å"}